Distorted molecules, calculated positions (Å), displacements from the relaxed shape (Å), forces (kcal/mol/Å, ±0.2) and work on the way back, half of force times distance (kcal/mol). Atoms in the order of the SMILES, hydrogens last

C=C[C@@H](S/C=C\C1CC1)c1ccc(C)cc1

atom	x (Å)	y (Å)	z (Å)	dx (Å)	dy (Å)	dz (Å)	Fx (kcal/mol/Å)	Fy (kcal/mol/Å)	Fz (kcal/mol/Å)	work (kcal/mol)
C1	-1.584	-1.352	2.879	0.000	0.000	0.000	-4.5	1.0	4.5	0.0
C2	-1.232	-0.299	2.143	0.000	0.000	0.000	21.7	-27.0	-13.3	0.0
C3	-0.143	-0.472	1.061	0.056	-0.118	-0.002	-90.0	201.0	8.8	14.4
S4	-0.960	-0.080	-0.585	0.000	0.000	0.000	8.2	-13.2	11.8	0.0
C5	-2.038	-1.460	-0.664	0.000	0.000	0.000	-1.8	0.3	-3.0	0.0
C6	-2.346	-2.097	-1.800	0.000	0.000	0.000	-0.1	0.1	-0.3	0.0
C7	-1.796	-1.808	-3.132	0.000	0.000	0.000	-0.1	0.0	-0.2	0.0
C8	-1.742	-2.921	-4.150	0.000	0.000	0.000	0.0	0.3	0.1	0.0
C9	-2.731	-1.810	-4.320	0.000	0.000	0.000	0.3	0.1	-0.3	0.0
C10	0.872	0.695	1.232	0.000	0.000	0.000	3.0	-33.8	-2.1	0.0
C11	2.199	0.318	1.421	0.000	0.000	0.000	3.5	4.7	0.9	0.0
C12	3.188	1.276	1.604	0.000	0.000	0.000	1.9	0.3	0.6	0.0
C13	2.882	2.637	1.597	0.000	0.000	0.000	-0.5	-1.0	-0.1	0.0
C14	3.958	3.670	1.769	0.000	0.000	0.000	0.2	-0.4	-0.1	0.0
C15	1.551	3.007	1.403	0.000	0.000	0.000	1.9	-1.0	0.4	0.0
C16	0.558	2.053	1.223	0.000	0.000	0.000	-7.8	-5.3	-1.2	0.0
H17	-1.121	-2.320	2.730	0.000	0.000	0.000	-0.5	0.4	0.4	0.0
H18	-2.332	-1.270	3.655	0.000	0.000	0.000	-0.5	-1.0	0.4	0.0
H19	-1.706	0.663	2.300	0.000	0.000	0.000	5.6	0.3	-6.0	0.0
H20	0.264	-1.342	1.048	0.000	0.000	0.000	60.4	-126.4	-1.1	0.0
H21	-2.506	-1.744	0.271	0.000	0.000	0.000	0.2	0.1	-0.1	0.0
H22	-3.080	-2.894	-1.745	0.000	0.000	0.000	-0.3	-0.6	-0.1	0.0
H23	-0.989	-1.089	-3.159	0.000	0.000	0.000	-0.3	-0.2	0.2	0.0
H24	-0.889	-2.950	-4.810	0.000	0.000	0.000	0.0	-0.1	0.0	0.0
H25	-2.116	-3.886	-3.841	0.000	0.000	0.000	0.0	-0.1	0.0	0.0
H26	-2.551	-1.080	-5.094	0.000	0.000	0.000	0.0	-0.1	0.0	0.0
H27	-3.770	-2.024	-4.125	0.000	0.000	0.000	-0.2	-0.1	0.0	0.0
H28	2.459	-0.732	1.432	0.000	0.000	0.000	0.4	0.6	-0.1	0.0
H29	4.213	0.962	1.757	0.000	0.000	0.000	-0.1	0.3	-0.1	0.0
H30	4.686	3.356	2.516	0.000	0.000	0.000	-0.1	0.1	-0.2	0.0
H31	4.494	3.831	0.833	0.000	0.000	0.000	0.2	0.0	0.0	0.0
H32	3.539	4.624	2.080	0.000	0.000	0.000	-0.1	0.5	0.2	0.0
H33	1.289	4.057	1.396	0.000	0.000	0.000	-0.4	-0.1	-0.1	0.0
H34	-0.466	2.367	1.068	0.000	0.000	0.000	0.0	0.3	-0.1	0.0

Sum of the work: 14.4 kcal/mol. Energy above the relaxed shape: 13.1 kcal/mol

CS[C@@H](C[SiH3])OC(C)=O

atom	x (Å)	y (Å)	z (Å)	dx (Å)	dy (Å)	dz (Å)	Fx (kcal/mol/Å)	Fy (kcal/mol/Å)	Fz (kcal/mol/Å)	work (kcal/mol)
C1	-1.055	-1.194	-2.311	-0.003	-0.031	0.018	13.3	42.8	-3.9	0.7
S2	-1.583	-1.136	-0.637	0.045	-0.052	-0.011	-0.9	3.6	36.9	0.3
C3	-0.360	0.040	0.041	0.033	0.006	0.008	-13.6	32.5	-28.6	0.2
C4	-0.698	0.503	1.430	0.057	0.055	-0.015	2.7	-53.4	-0.3	1.4
Si5	-2.254	1.349	1.523	0.137	-0.018	-0.055	-92.4	6.2	53.4	7.9
O6	0.921	-0.603	0.106	0.040	0.048	0.096	-43.6	-33.2	-13.0	2.3
C7	1.944	0.153	0.002	-0.026	0.008	0.031	78.7	94.3	-23.1	1.0
C8	3.254	-0.652	-0.120	0.029	0.023	-0.074	-40.2	-48.8	36.5	2.5
O9	1.920	1.413	-0.014	-0.001	0.064	0.027	-2.4	-75.3	2.4	2.4
H10	-0.046	-1.547	-2.362	-0.010	0.000	0.003	13.1	-5.0	-4.1	0.1
H11	-1.696	-1.866	-2.816	0.015	-0.019	0.041	-15.5	-12.5	-14.2	0.3
H12	-1.118	-0.161	-2.726	-0.016	0.022	0.073	0.5	-20.7	-0.9	0.3
H13	-0.389	0.947	-0.687	-0.079	0.042	-0.072	16.5	-36.4	25.8	2.3
H14	0.047	1.108	1.871	0.014	-0.001	0.060	25.8	16.5	0.8	-0.2
H15	-0.747	-0.411	2.058	0.022	0.023	-0.030	-2.4	10.3	-2.9	-0.1
H16	-2.433	2.046	2.904	-0.023	-0.053	0.044	9.7	-10.6	-23.1	0.3
H17	-2.551	2.345	0.536	-0.048	0.012	0.069	5.4	12.6	-17.7	0.7
H18	-3.501	0.397	1.510	0.040	-0.050	-0.034	28.0	14.6	-2.5	-0.2
H19	3.241	-1.476	-0.878	0.055	-0.076	-0.023	-6.8	23.9	8.5	1.2
H20	4.094	-0.029	-0.230	0.013	-0.008	-0.068	18.6	17.2	-2.2	-0.1
H21	3.305	-1.243	0.864	0.001	-0.014	-0.025	5.4	21.3	-27.9	-0.2

Sum of the work: 23.0 kcal/mol. Energy above the relaxed shape: 23.0 kcal/mol

C=C[C@@](N)(O)CCCl

atom	x (Å)	y (Å)	z (Å)	dx (Å)	dy (Å)	dz (Å)	Fx (kcal/mol/Å)	Fy (kcal/mol/Å)	Fz (kcal/mol/Å)	work (kcal/mol)
C1	1.091	0.031	-2.664	0.019	0.130	-0.159	65.5	-223.8	195.7	29.5
C2	1.123	-0.645	-1.097	0.113	-0.105	0.156	-193.8	462.8	-325.3	60.6
C3	0.228	0.144	-0.208	-0.098	-0.040	-0.084	135.9	63.9	42.0	9.7
N4	1.213	0.119	0.936	-0.047	-0.125	-0.049	39.8	49.9	14.5	4.4
O5	0.035	1.538	-0.602	0.089	0.077	0.016	-51.8	-20.4	37.5	2.8
C6	-0.831	-0.644	0.260	0.083	-0.019	-0.040	-167.9	10.0	-8.8	6.9
C7	-1.460	-0.377	1.744	-0.021	-0.012	0.050	40.8	9.3	-57.9	1.9
Cl8	-2.016	1.288	1.888	-0.085	-0.059	-0.071	-7.5	20.6	-0.6	0.3
H9	1.556	-0.585	-3.360	-0.025	0.087	-0.093	18.8	-12.3	-29.9	-0.6
H10	0.743	0.898	-2.808	0.122	0.057	-0.024	-63.3	146.1	-18.9	-0.5
H11	1.421	-1.382	-0.825	-0.044	0.099	0.145	149.9	-361.7	119.0	12.6
H12	0.992	0.832	1.649	0.103	-0.009	-0.067	-13.6	-12.6	-3.9	0.5
H13	2.069	0.607	0.549	-0.046	-0.075	-0.115	-22.7	-23.8	8.5	-0.9
H14	-0.640	1.907	0.091	-0.004	0.043	0.057	41.1	-23.4	-44.2	1.8
H15	-1.760	-0.350	-0.630	-0.068	0.108	-0.187	50.7	-29.9	62.8	9.2
H16	-0.562	-1.668	0.128	0.089	0.017	-0.148	-5.5	-18.0	6.1	0.8
H17	-2.326	-0.960	1.828	0.002	-0.003	-0.060	-21.3	-23.2	7.7	0.2
H18	-0.768	-0.473	2.569	-0.077	0.110	0.120	4.7	-13.5	-4.5	1.2

Sum of the work: 140.4 kcal/mol. Energy above the relaxed shape: 147.4 kcal/mol

N#CC[C@@H](O)/C=C/Cl

atom	x (Å)	y (Å)	z (Å)	dx (Å)	dy (Å)	dz (Å)	Fx (kcal/mol/Å)	Fy (kcal/mol/Å)	Fz (kcal/mol/Å)	work (kcal/mol)
N1	-0.312	0.759	3.436	0.000	0.000	0.000	0.3	0.3	0.4	0.0
C2	-0.586	0.293	2.414	0.000	0.000	0.000	0.2	-0.3	-0.4	0.0
C3	-0.835	-0.242	1.077	0.000	0.000	0.000	1.2	-0.4	1.4	0.0
C4	0.047	0.490	0.052	0.000	0.000	0.000	-16.8	-5.9	-19.7	0.0
O5	1.394	0.273	0.266	-0.018	-0.042	-0.086	33.8	41.7	94.1	5.2
C6	-0.226	-0.042	-1.319	0.000	0.000	0.000	-11.9	1.1	-3.8	0.0
C7	0.716	-0.587	-2.078	0.000	0.000	0.000	0.2	0.1	-0.2	0.0
Cl8	0.384	-1.197	-3.655	0.000	0.000	0.000	-0.3	-0.2	-0.2	0.0
H9	-0.592	-1.303	1.065	0.000	0.000	0.000	-0.1	-0.1	-0.3	0.0
H10	-1.890	-0.122	0.831	0.000	0.000	0.000	-0.2	0.4	-0.2	0.0
H11	-0.215	1.554	0.076	0.000	0.000	0.000	1.7	0.8	0.9	0.0
H12	1.594	0.728	1.200	0.000	0.000	0.000	-7.5	-36.4	-69.8	0.0
H13	-1.244	0.035	-1.680	0.000	0.000	0.000	0.1	-0.8	-1.5	0.0
H14	1.745	-0.679	-1.770	0.000	0.000	0.000	-0.6	-0.2	-0.8	0.0

Sum of the work: 5.2 kcal/mol. Energy above the relaxed shape: 5.6 kcal/mol

C=CC[C@@H]1C=C1B(O)O

atom	x (Å)	y (Å)	z (Å)	dx (Å)	dy (Å)	dz (Å)	Fx (kcal/mol/Å)	Fy (kcal/mol/Å)	Fz (kcal/mol/Å)	work (kcal/mol)
C1	1.046	-1.316	1.815	0.021	0.031	-0.051	4.2	-6.5	2.6	0.1
C2	1.596	-0.561	0.852	0.032	0.015	-0.067	12.2	-15.2	-7.2	-0.3
C3	1.066	0.845	0.755	-0.131	-0.010	0.079	132.1	0.0	-85.2	12.0
C4	0.637	0.999	-0.695	0.027	-0.040	0.019	-113.4	24.6	46.5	1.6
C5	-0.635	1.849	-0.854	-0.044	-0.033	0.096	22.3	-80.4	-42.0	1.2
C6	-0.899	0.527	-1.082	-0.077	-0.072	-0.088	123.5	141.2	42.8	11.7
B7	-1.650	-0.675	-1.018	0.105	-0.032	0.037	-135.5	-88.6	-39.2	6.4
O8	-1.384	-1.910	-0.368	0.061	-0.135	0.011	18.0	84.0	-12.1	5.2
O9	-2.939	-0.563	-1.702	-0.029	0.090	0.072	12.0	30.2	-31.4	-0.1
H10	0.332	-0.794	2.513	0.042	0.158	-0.043	17.6	-24.4	-16.8	1.2
H11	1.319	-2.370	1.921	0.003	0.011	-0.067	-7.1	10.1	7.5	0.2
H12	2.450	-0.929	0.053	0.148	0.077	-0.196	-56.7	21.6	50.9	8.4
H13	0.287	1.121	1.412	-0.182	-0.057	-0.011	-5.6	9.0	24.7	-0.1
H14	2.185	1.424	0.709	0.101	-0.061	-0.076	-73.4	-9.5	23.7	4.3
H15	1.373	0.917	-1.408	0.042	-0.009	0.111	31.0	-0.6	-40.2	1.6
H16	-0.945	2.866	-0.996	0.038	-0.018	-0.038	-8.3	2.9	7.3	0.3
H17	-0.604	-1.552	0.129	0.018	0.139	0.016	-8.0	-33.0	0.0	2.4
H18	-3.163	0.226	-2.389	-0.103	0.052	-0.158	35.1	-65.2	68.1	8.9

Sum of the work: 65.0 kcal/mol. Energy above the relaxed shape: 66.9 kcal/mol